## Calculated conformers of CCO[C@@](N)(c1ncc(Cl)[nH]1)[C@@H](CNCn1ncnn1)[C@@H](F)SC (gas phase, atoms numbered as in the SMILES, hydrogens last, ±0.4 kJ/mol)

| conformer | shape | relative energy (kJ/mol) |
| --- | --- | --- |
| 1 | C1-C2-O3-C4 -172°; C2-O3-C4-N5 -47°; O3-C4-N5-H30 -94°; O3-C4-C6-N7 -150°; O3-C4-C12-C13 60°; hydrogen bond N5-H···N14 2.16 Å | 0.0 |
| 2 | C1-C2-O3-C4 -162°; C2-O3-C4-N5 58°; O3-C4-N5-H30 -165°; O3-C4-C6-N7 -174°; O3-C4-C12-C13 -175°; hydrogen bond N5-H···N14 2.06 Å | 1.4 |
| 3 | C1-C2-O3-C4 -96°; C2-O3-C4-N5 -54°; O3-C4-N5-H30 87°; O3-C4-C6-N7 -114°; O3-C4-C12-C13 -78°; hydrogen bond N11-H···N14 1.93 Å; hydrogen bond N14-H···O3 2.16 Å | 1.4 |
| 4 | C1-C2-O3-C4 171°; C2-O3-C4-N5 -56°; O3-C4-N5-H30 -104°; O3-C4-C6-N7 -127°; O3-C4-C12-C13 43°; hydrogen bond N5-H···N7 2.17 Å | 3.6 |
| 5 | C1-C2-O3-C4 -169°; C2-O3-C4-N5 56°; O3-C4-N5-H30 -157°; O3-C4-C6-N7 -174°; O3-C4-C12-C13 -164°; hydrogen bond N5-H···N14 2.10 Å; hydrogen bond N14-H···N7 2.18 Å | 19.7 |